**Bond strengths (calculated, isolated molecules, 298.15 K, machine-learned potential, ±2 kJ/mol)**

O=CCC(CC=O)[N+](=O)[O-]:

bond: radicals formed; bond dissociation enthalpy (kJ/mol)
C-N: O=CC[CH]CC=O + O=[N+][O-]; 253.1
C-C: [CH2]C=O + O=CC[CH][N+](=O)[O-]; 336.9
C-C: formyl radical, [CH]=O + [CH2]C(CC=O)[N+](=O)[O-]; 350.8
C-H: O=[C]CC(CC=O)[N+](=O)[O-] + hydrogen atom, [H]; 378.3
C-H: O=C[CH]C(CC=O)[N+](=O)[O-] + hydrogen atom, [H]; 387.1
C-H: O=CC[C](CC=O)[N+](=O)[O-] + hydrogen atom, [H]; 397.3

O=CCC(CCC(=O)O)B(O)O:

C-C: [CH2]C=O + O=C(O)CC[CH]B(O)O; 326.3
C-C: O=CC[CH]B(O)O + [CH2]CC(=O)O; 346.6
C-C: [CH2]C(CC=O)B(O)O + [CH2]C(=O)O; 352.8
C-C: formyl radical, [CH]=O + [CH2]C(CCC(=O)O)B(O)O; 353.0
C-H: O=C[CH]C(CCC(=O)O)B(O)O + hydrogen atom, [H]; 364.2
C-H: O=[C]CC(CCC(=O)O)B(O)O + hydrogen atom, [H]; 384.7
C-H: O=CC[C](CCC(=O)O)B(O)O + hydrogen atom, [H]; 384.8
C-C: [CH2]CC(CC=O)B(O)O + O=[C]O; 387.4
C-H: O=CCC(C[CH]C(=O)O)B(O)O + hydrogen atom, [H]; 399.6
C-H: O=CCC([CH]CC(=O)O)B(O)O + hydrogen atom, [H]; 412.1
C-B: O=CC[CH]CCC(=O)O + O[B]O; 426.4
C-O: O=[C]CCC(CC=O)B(O)O + hydroxyl radical, [OH]; 455.2
O-H: [O]C(=O)CCC(CC=O)B(O)O + hydrogen atom, [H]; 462.3
O-H: [O]B(O)C(CC=O)CCC(=O)O + hydrogen atom, [H]; 483.8
B-O: O=CCC([B]O)CCC(=O)O + hydroxyl radical, [OH]; 636.0